Conformers (calculated, gas phase, atoms numbered as in the SMILES, hydrogens last, ±0.1 kcal/mol)

NC(=O)/C(=C\c1nc[nH]n1)c1cc2cnnnc2cn1

conformer: shape, relative energy (kcal/mol)
1: H21-N1-C2-O3 -12°; N1-C2-C4-C5 -57°; C4-C5-C6-N7 29°; C2-C4-C11-C12 3°; hydrogen bond N1-H···N7 2.01 Å, 0.00
2: H21-N1-C2-O3 -156°; N1-C2-C4-C5 -60°; C4-C5-C6-N7 -150°; C2-C4-C11-C12 -2°; hydrogen bond N1-H···N10 2.08 Å, 1.12

CO[C@@H]1CCCC[C@@H](S)[C@@H]1/C=N\[C@H]1CCCOC1

1: C1-O2-C3-C4 -74°; C7-C8-S9-H32 178°; C8-C10-C11-N12 120°; C11-N12-C13-C14 86°; N12 on C13 equatorial, 0.00
2: C1-O2-C3-C4 -73°; C7-C8-S9-H32 56°; C8-C10-C11-N12 116°; C11-N12-C13-C14 95°; N12 on C13 equatorial, 0.82
3: C1-O2-C3-C4 -67°; C7-C8-S9-H32 176°; C8-C10-C11-N12 139°; C11-N12-C13-C14 148°; N12 on C13 equatorial, 0.96
4: C1-O2-C3-C4 -68°; C7-C8-S9-H32 59°; C8-C10-C11-N12 148°; C11-N12-C13-C14 132°; N12 on C13 equatorial, 1.59
5: C1-O2-C3-C4 -68°; C7-C8-S9-H32 178°; C8-C10-C11-N12 141°; C11-N12-C13-C14 152°; N12 on C13 axial, 1.63

CO[C@@H]1CCCC[C@@H](S)[C@H]1/C=N\[C@H]1CCCOC1

1: C1-O2-C3-C4 -83°; C7-C8-S9-H32 -160°; C8-C10-C11-N12 -88°; C11-N12-C13-C14 149°; N12 on C13 equatorial, 0.00
2: C1-O2-C3-C4 64°; C7-C8-S9-H32 -164°; C8-C10-C11-N12 -79°; C11-N12-C13-C14 119°; N12 on C13 equatorial, 1.61
3: C1-O2-C3-C4 53°; C7-C8-S9-H32 172°; C8-C10-C11-N12 -140°; C11-N12-C13-C14 122°; N12 on C13 equatorial, 1.95
4: C1-O2-C3-C4 -80°; C7-C8-S9-H32 -70°; C8-C10-C11-N12 -90°; C11-N12-C13-C14 150°; N12 on C13 equatorial, 2.71

CO[C@@H]1CCCC[C@H](S)[C@@H]1/C=N\[C@@H]1CCCOC1

1: C1-O2-C3-C4 -71°; C7-C8-S9-H32 170°; C8-C10-C11-N12 111°; C11-N12-C13-C14 -145°; N12 on C13 equatorial, 0.00
2: C1-O2-C3-C4 -78°; C7-C8-S9-H32 40°; C8-C10-C11-N12 79°; C11-N12-C13-C14 -115°; N12 on C13 equatorial, 2.71
3: C1-O2-C3-C4 -149°; C7-C8-S9-H32 -65°; C8-C10-C11-N12 110°; C11-N12-C13-C14 -142°, 4.39

COCC(=O)OC(=O)CCc1ccccc1

1: C1-O2-C3-C4 -158°; O2-C3-C4-O5 -150°; C3-C4-O6-C7 40°; C4-O6-C7-O8 32°; O6-C7-C9-C10 178°, 0.00
2: C1-O2-C3-C4 74°; O2-C3-C4-O5 3°; C3-C4-O6-C7 78°; C4-O6-C7-O8 6°; O6-C7-C9-C10 116°, 1.75
3: C1-O2-C3-C4 73°; O2-C3-C4-O5 -151°; C3-C4-O6-C7 49°; C4-O6-C7-O8 21°; O6-C7-C9-C10 -156°, 1.88
4: C1-O2-C3-C4 -71°; O2-C3-C4-O5 -17°; C3-C4-O6-C7 36°; C4-O6-C7-O8 18°; O6-C7-C9-C10 123°, 2.14
5: C1-O2-C3-C4 -81°; O2-C3-C4-O5 17°; C3-C4-O6-C7 -41°; C4-O6-C7-O8 -12°; O6-C7-C9-C10 -125°, 2.60

COc1ccc(CCOO)cc1

1: C1-O2-C3-C4 1°; C5-C6-C7-C8 -80°; C6-C7-C8-O9 61°; C7-C8-O9-O10 65°; C8-O9-O10-H22 116°, 0.00
2: C1-O2-C3-C4 -180°; C5-C6-C7-C8 91°; C6-C7-C8-O9 178°; C7-C8-O9-O10 68°; C8-O9-O10-H22 120°, 0.00
3: C1-O2-C3-C4 180°; C5-C6-C7-C8 91°; C6-C7-C8-O9 -178°; C7-C8-O9-O10 -71°; C8-O9-O10-H22 121°, 0.18
4: C1-O2-C3-C4 179°; C5-C6-C7-C8 86°; C6-C7-C8-O9 178°; C7-C8-O9-O10 72°; C8-O9-O10-H22 -118°, 0.19
5: C1-O2-C3-C4 180°; C5-C6-C7-C8 92°; C6-C7-C8-O9 69°; C7-C8-O9-O10 -180°; C8-O9-O10-H22 113°, 0.46